Calculated reaction thermochemistry (isolated molecules, 298.15 K, ±2 to 5 kJ/mol)

reaction,ΔH (kJ/mol),ΔG (kJ/mol)
C=CC1COC(S)C1 + hydrogen bromide (Br) = SC1CC(CCBr)CO1,-69,-23
C=CC1COC(S)C1 + hydrogen ([H][H]) = CCC1COC(S)C1,-126,-89
C=CC1COC(S)C1 + hydrogen chloride (Cl) = CC(Cl)C1COC(S)C1,-73,-27
C=CC1COC(S)C1 + methane (C) = ethylene (C=C) + CC1COC(S)C1,21,18
N#CC(O)CC(=O)O = N#CC(=O)CC(=O)O + hydrogen ([H][H]),100,60
N#CC(O)CC(=O)O + water (O) = NC(=O)C(O)CC(=O)O,-103,-56
N#CC(O)CC(=O)O + methane (C) = acetic acid (CC(=O)O) + CC(O)C#N,10,-3
N#CC(O)CC(=O)O + methylamine (CN) = CNC(=O)CC(O)C#N + water (O),-37,-34
O=C(O)c1nc2ccc(S)cc2[nH]1 + nitric acid (O[N+](=O)[O-]) = O=C(O)c1nc2cc([N+](=O)[O-])c(S)cc2[nH]1 + water (O),-107,-98
O=C(O)c1nc2ccc(S)cc2[nH]1 + chlorine (ClCl) = O=C(O)c1nc2ccc(S)c(Cl)c2[nH]1 + hydrogen chloride (Cl),-122,-118
O=C(O)c1nc2ccc(S)cc2[nH]1 + methane (C) = Cc1nc2ccc(S)cc2[nH]1 + formic acid (O=CO),32,20
O=C(O)c1nc2ccc(S)cc2[nH]1 + methanol (CO) = COC(=O)c1nc2ccc(S)cc2[nH]1 + water (O),-13,-7
C#CN(C(C)OC1Cc2ncc(N)cc2CN1)C(C)(C)C + methane (C) = C#CN(COC1Cc2ncc(N)cc2CN1)C(C)(C)C + ethane (CC),24,19
C#CN(C(C)OC1Cc2ncc(N)cc2CN1)C(C)(C)C + nitric acid (O[N+](=O)[O-]) = C#CN(C(C)OC1Cc2nc([N+](=O)[O-])c(N)cc2CN1)C(C)(C)C + water (O),-125,-115
C#CN(C(C)OC1Cc2ncc(N)cc2CN1)C(C)(C)C + chlorine (ClCl) = C#CN(C(C)OC1(Cl)Cc2ncc(N)cc2CN1)C(C)(C)C + hydrogen chloride (Cl),-142,-137
C#CN(C(C)OC1Cc2ncc(N)cc2CN1)C(C)(C)C + methane (C) = C#CN(C(C)C)C(C)OC1Cc2ncc(N)cc2CN1 + ethane (CC),13,6
CCCNS(=O)(=O)c1cccc(OC)c1 + chlorine (ClCl) = CCCNS(=O)(=O)c1cccc(OCCl)c1 + hydrogen chloride (Cl),-126,-121
CCCNS(=O)(=O)c1cccc(OC)c1 + chlorine (ClCl) = CCCNS(=O)(=O)c1cc(Cl)cc(OC)c1 + hydrogen chloride (Cl),-119,-117
CCCNS(=O)(=O)c1cccc(OC)c1 + chlorine (ClCl) = CCCNS(=O)(=O)c1cc(OC)ccc1Cl + hydrogen chloride (Cl),-109,-105
CCCNS(=O)(=O)c1cccc(OC)c1 + nitric acid (O[N+](=O)[O-]) = CCCNS(=O)(=O)c1cc(OC)ccc1[N+](=O)[O-] + water (O),-107,-99
CC(=O)c1ccc2ccc(N(C)C)nc2c1 + chlorine (ClCl) = CC(=O)c1ccc2ccc(N(C)C)nc2c1Cl + hydrogen chloride (Cl),-100,-97
CC(=O)c1ccc2ccc(N(C)C)nc2c1 + methanol (CO) = COC(C)(O)c1ccc2ccc(N(C)C)nc2c1,-26,30
CC(=O)c1ccc2ccc(N(C)C)nc2c1 + water (O) = CN(C)c1ccc2ccc(C(C)(O)O)cc2n1,-10,40
CC(=O)c1ccc2ccc(N(C)C)nc2c1 + chlorine (ClCl) = CC(=O)c1ccc2ccc(N(C)CCl)nc2c1 + hydrogen chloride (Cl),-136,-130